## Calculated conformers (isolated molecules, atoms numbered as in the SMILES, hydrogens last, ±0.1 kcal/mol)

### CC(=O)Nc1c[nH]cc1NC(=O)[C@@H]1CC[C@H]2CCNC[C@@]2(N)C1

conformer,shape,relative energy (kcal/mol)
1,C1-C2-N4-C5 -177°; C2-N4-C5-C6 144°; C8-C9-N10-C11 3°; C9-N10-C11-O12 9°; N10-C11-C13-C14 -156°; C11 on C13 equatorial; C17 on C16 equatorial; C20 on C21 axial; N22 on C21 equatorial; C15 on C16 axial; N22 on C21 axial; C23 on C21 equatorial; hydrogen bond N10-H···O3 1.88 Å,0.00
2,C1-C2-N4-C5 -175°; C2-N4-C5-C6 11°; C8-C9-N10-C11 142°; C9-N10-C11-O12 5°; N10-C11-C13-C14 -136°; C11 on C13 equatorial; C17 on C16 equatorial; C20 on C21 axial; N22 on C21 equatorial; C15 on C16 axial; N22 on C21 axial; C23 on C21 equatorial; hydrogen bond N4-H···O12 1.89 Å,0.20
3,C1-C2-N4-C5 175°; C2-N4-C5-C6 -143°; C8-C9-N10-C11 -5°; C9-N10-C11-O12 -8°; N10-C11-C13-C14 -90°; C11 on C13 equatorial; C17 on C16 equatorial; C20 on C21 axial; N22 on C21 equatorial; C15 on C16 axial; N22 on C21 axial; C23 on C21 equatorial; hydrogen bond N10-H···O3 1.87 Å,0.30
4,C1-C2-N4-C5 -174°; C2-N4-C5-C6 9°; C8-C9-N10-C11 147°; C9-N10-C11-O12 5°; N10-C11-C13-C14 124°; hydrogen bond N4-H···O12 1.84 Å; hydrogen bond N10-H···N22 1.90 Å,1.37
5,C1-C2-N4-C5 176°; C2-N4-C5-C6 -145°; C8-C9-N10-C11 -5°; C9-N10-C11-O12 -7°; N10-C11-C13-C14 51°; hydrogen bond N10-H···O3 1.86 Å,7.23

### C=C[C@@H]1CCC[C@@H](Oc2nnc[nH]2)C1

conformer,shape,relative energy (kcal/mol)
1,C1-C2-C3-C4 -120°; C6-C7-O8-C9 -162°; C7-O8-C9-N10 4°; C2 on C3 equatorial; O8 on C7 axial,0.00
2,C1-C2-C3-C4 2°; C6-C7-O8-C9 -161°; C7-O8-C9-N10 2°; C2 on C3 equatorial; O8 on C7 axial,0.15
3,C1-C2-C3-C4 123°; C6-C7-O8-C9 -79°; C7-O8-C9-N10 -2°; C2 on C3 equatorial; O8 on C7 axial,0.17
4,C1-C2-C3-C4 125°; C6-C7-O8-C9 -160°; C7-O8-C9-N10 3°; C2 on C3 equatorial; O8 on C7 axial,0.20
5,C1-C2-C3-C4 -14°; C6-C7-O8-C9 -160°; C7-O8-C9-N10 1°; C2 on C3 axial; O8 on C7 equatorial,1.00

### C[C@@H](CC(F)F)[C@@]1(/C=N\c2nnno2)CSCO1

conformer,shape,relative energy (kcal/mol)
1,C1-C2-C3-C4 -170°; C2-C3-C4-F5 161°; C1-C2-C7-C8 161°; C2-C7-C8-N9 -81°; C8-N9-C10-N11 78°,0.00
2,C1-C2-C3-C4 -91°; C2-C3-C4-F5 -61°; C1-C2-C7-C8 -56°; C2-C7-C8-N9 -112°; C8-N9-C10-N11 87°,0.08
3,C1-C2-C3-C4 72°; C2-C3-C4-F5 73°; C1-C2-C7-C8 -174°; C2-C7-C8-N9 -81°; C8-N9-C10-N11 79°,0.13
4,C1-C2-C3-C4 -65°; C2-C3-C4-F5 75°; C1-C2-C7-C8 177°; C2-C7-C8-N9 -87°; C8-N9-C10-N11 -109°,0.49
5,C1-C2-C3-C4 -67°; C2-C3-C4-F5 -59°; C1-C2-C7-C8 -51°; C2-C7-C8-N9 -110°; C8-N9-C10-N11 86°,1.02

### C[C@@H](CC(F)F)[C@]1(/C=N/c2nnno2)CSCO1

conformer,shape,relative energy (kcal/mol)
1,C1-C2-C3-C4 -147°; C2-C3-C4-F5 61°; C1-C2-C7-C8 74°; C2-C7-C8-N9 -101°; C8-N9-C10-N11 39°,0.00
2,C1-C2-C3-C4 -63°; C2-C3-C4-F5 -59°; C1-C2-C7-C8 -56°; C2-C7-C8-N9 -92°; C8-N9-C10-N11 -39°,0.08
3,C1-C2-C3-C4 -62°; C2-C3-C4-F5 -176°; C1-C2-C7-C8 -61°; C2-C7-C8-N9 103°; C8-N9-C10-N11 38°,0.86
4,C1-C2-C3-C4 -65°; C2-C3-C4-F5 -46°; C1-C2-C7-C8 70°; C2-C7-C8-N9 -109°; C8-N9-C10-N11 -36°,0.90
5,C1-C2-C3-C4 -71°; C2-C3-C4-F5 -51°; C1-C2-C7-C8 -57°; C2-C7-C8-N9 -91°; C8-N9-C10-N11 36°,0.93